**Bonds broken and formed, computed (gas phase, 298.15 K, bond dissociation enthalpies in kcal/mol, ±0.7 kcal/mol)**

O=C1CC(c2ccc([N+](=O)[O-])cc2)C(=O)O1 + ClCl -> O=C1CC(Cl)C(=O)O1 + O=[N+]([O-])c1ccc(Cl)cc1; broken C-C in O=C1CC(c2ccc([N+](=O)[O-])cc2)C(=O)O1 94.9, Cl-Cl in ClCl 57.8; formed C-Cl in O=C1CC(Cl)C(=O)O1 72.7, C-Cl in O=[N+]([O-])c1ccc(Cl)cc1 96.7; ΔH 152.7 - 169.4 = -16.7 kcal/mol